## Conformers of C#C/C=C\CO[C@@H](C=C)CC#C, calculated (gas phase, atoms numbered as in the SMILES, hydrogens last, ±0.1 kcal/mol)

conformer	shape	energy above the lowest (kcal/mol)
1	C3-C4-C5-O6 143°; C4-C5-O6-C7 178°; C5-O6-C7-C8 75°; O6-C7-C8-C9 -120°; O6-C7-C10-C11 65°	0.00
2	C3-C4-C5-O6 120°; C4-C5-O6-C7 -70°; C5-O6-C7-C8 124°; O6-C7-C8-C9 0°; O6-C7-C10-C11 65°	0.31
3	C3-C4-C5-O6 127°; C4-C5-O6-C7 -62°; C5-O6-C7-C8 180°; O6-C7-C8-C9 -124°; O6-C7-C10-C11 -54°	0.51
4	C3-C4-C5-O6 127°; C4-C5-O6-C7 -62°; C5-O6-C7-C8 178°; O6-C7-C8-C9 3°; O6-C7-C10-C11 -53°	0.65
5	C3-C4-C5-O6 137°; C4-C5-O6-C7 -175°; C5-O6-C7-C8 78°; O6-C7-C8-C9 12°; O6-C7-C10-C11 -62°	1.21